Bond dissociation enthalpy by substituent (computed, gas phase, 298.15 K, ±2 kJ/mol)

substituent	molecule	product	bond dissociation enthalpy (kJ/mol)
carbamoyl	NC(=O)c1cccc(C(F)(F)F)c1	NC(=O)c1[c]c(C(F)(F)F)ccc1 + [H]	469.5
tert-butyl	CC(C)(C)c1cccc(C(F)(F)F)c1	CC(C)(C)c1[c]c(C(F)(F)F)ccc1 + [H]	471.0
dimethylamino	CN(C)c1cccc(C(F)(F)F)c1	CN(C)c1[c]c(C(F)(F)F)ccc1 + [H]	471.3
acetyl	CC(=O)c1cccc(C(F)(F)F)c1	CC(=O)c1[c]c(C(F)(F)F)ccc1 + [H]	473.8
isopropyl	CC(C)c1cccc(C(F)(F)F)c1	CC(C)c1[c]c(C(F)(F)F)ccc1 + [H]	474.3
cyclopropyl	FC(F)(F)c1cccc(C2CC2)c1	FC(F)(F)c1[c]c(C2CC2)ccc1 + [H]	474.8
ethyl	CCc1cccc(C(F)(F)F)c1	CCc1[c]c(C(F)(F)F)ccc1 + [H]	476.4
benzyl	FC(F)(F)c1cccc(Cc2ccccc2)c1	FC(F)(F)c1[c]c(Cc2ccccc2)ccc1 + [H]	476.8
H	trifluoromethylbenzene (FC(F)(F)c1ccccc1)	FC(F)(F)c1[c]cccc1 + [H]	477.3
methoxy	COc1cccc(C(F)(F)F)c1	COc1[c]c(C(F)(F)F)ccc1 + [H]	477.3
hydroxymethyl	OCc1cccc(C(F)(F)F)c1	OCc1[c]c(C(F)(F)F)ccc1 + [H]	477.8
mercapto	FC(F)(F)c1cccc(S)c1	FC(F)(F)c1[c]c(S)ccc1 + [H]	477.9
amino	Nc1cccc(C(F)(F)F)c1	Nc1[c]c(C(F)(F)F)ccc1 + [H]	479.9
hydroxy	Oc1cccc(C(F)(F)F)c1	Oc1[c]c(C(F)(F)F)ccc1 + [H]	480.6
formyl	O=Cc1cccc(C(F)(F)F)c1	O=Cc1[c]c(C(F)(F)F)ccc1 + [H]	480.8
carboxy	O=C(O)c1cccc(C(F)(F)F)c1	O=C(O)c1[c]c(C(F)(F)F)ccc1 + [H]	482.7
bromo	FC(F)(F)c1cccc(Br)c1	FC(F)(F)c1[c]c(Br)ccc1 + [H]	483.3
trifluoromethyl	FC(F)(F)c1cccc(C(F)(F)F)c1	FC(F)(F)c1[c]c(C(F)(F)F)ccc1 + [H]	484.3
chloro	FC(F)(F)c1cccc(Cl)c1	FC(F)(F)c1[c]c(Cl)ccc1 + [H]	485.1
fluoro	Fc1cccc(C(F)(F)F)c1	Fc1[c]c(C(F)(F)F)ccc1 + [H]	489.2

substituent	molecule	product	bond dissociation enthalpy (kJ/mol)
carboxy	NC(=O)CNS(=O)(=O)c1cccc(C(=O)O)c1	NC(=O)[CH]NS(=O)(=O)c1cccc(C(=O)O)c1 + [H]	359.4
ethyl	CCc1cccc(S(=O)(=O)NCC(N)=O)c1	CCc1cccc(S(=O)(=O)N[CH]C(N)=O)c1 + [H]	359.9
H	NC(=O)CNS(=O)(=O)c1ccccc1	NC(=O)[CH]NS(=O)(=O)c1ccccc1 + [H]	360.5
methyl	Cc1cccc(S(=O)(=O)NCC(N)=O)c1	Cc1cccc(S(=O)(=O)N[CH]C(N)=O)c1 + [H]	360.8
amino	NC(=O)CNS(=O)(=O)c1cccc(N)c1	NC(=O)[CH]NS(=O)(=O)c1cccc(N)c1 + [H]	360.8
hydroxy	NC(=O)CNS(=O)(=O)c1cccc(O)c1	NC(=O)[CH]NS(=O)(=O)c1cccc(O)c1 + [H]	360.9
fluoro	NC(=O)CNS(=O)(=O)c1cccc(F)c1	NC(=O)[CH]NS(=O)(=O)c1cccc(F)c1 + [H]	360.9
vinyl	C=Cc1cccc(S(=O)(=O)NCC(N)=O)c1	C=Cc1cccc(S(=O)(=O)N[CH]C(N)=O)c1 + [H]	362.3
mercapto	NC(=O)CNS(=O)(=O)c1cccc(S)c1	NC(=O)[CH]NS(=O)(=O)c1cccc(S)c1 + [H]	362.6
cyclopropyl	NC(=O)CNS(=O)(=O)c1cccc(C2CC2)c1	NC(=O)[CH]NS(=O)(=O)c1cccc(C2CC2)c1 + [H]	363.2
nitro	NC(=O)CNS(=O)(=O)c1cccc([N+](=O)[O-])c1	NC(=O)[CH]NS(=O)(=O)c1cccc([N+](=O)[O-])c1 + [H]	366.3
acetyl	CC(=O)c1cccc(S(=O)(=O)NCC(N)=O)c1	CC(=O)c1cccc(S(=O)(=O)N[CH]C(N)=O)c1 + [H]	366.5
carbamoyl	NC(=O)CNS(=O)(=O)c1cccc(C(N)=O)c1	NC(=O)[CH]NS(=O)(=O)c1cccc(C(N)=O)c1 + [H]	366.7
aminomethyl	NCc1cccc(S(=O)(=O)NCC(N)=O)c1	NCc1cccc(S(=O)(=O)N[CH]C(N)=O)c1 + [H]	366.8
acetoxy	CC(=O)Oc1cccc(S(=O)(=O)NCC(N)=O)c1	CC(=O)Oc1cccc(S(=O)(=O)N[CH]C(N)=O)c1 + [H]	372.2
hydroxymethyl	NC(=O)CNS(=O)(=O)c1cccc(CO)c1	NC(=O)[CH]NS(=O)(=O)c1cccc(CO)c1 + [H]	374.1
tert-butyl	CC(C)(C)c1cccc(S(=O)(=O)NCC(N)=O)c1	CC(C)(C)c1cccc(S(=O)(=O)N[CH]C(N)=O)c1 + [H]	381.6
bromo	NC(=O)CNS(=O)(=O)c1cccc(Br)c1	NC(=O)[CH]NS(=O)(=O)c1cccc(Br)c1 + [H]	384.8
formyl	NC(=O)CNS(=O)(=O)c1cccc(C=O)c1	NC(=O)[CH]NS(=O)(=O)c1cccc(C=O)c1 + [H]	389.7
trifluoromethyl	NC(=O)CNS(=O)(=O)c1cccc(C(F)(F)F)c1	NC(=O)[CH]NS(=O)(=O)c1cccc(C(F)(F)F)c1 + [H]	390.3

substituent	molecule	product	bond dissociation enthalpy (kJ/mol)
ethynyl	C#CCOC(=O)C(N)C(=O)O	C#C[CH]OC(=O)C(N)C(=O)O + [H]	370.3
formyl	NC(C(=O)O)C(=O)OCC=O	NC(C(=O)O)C(=O)O[CH]C=O + [H]	378.4
cyano	N#CCOC(=O)C(N)C(=O)O	N#C[CH]OC(=O)C(N)C(=O)O + [H]	385.3
acetyl	CC(=O)COC(=O)C(N)C(=O)O	CC(=O)[CH]OC(=O)C(N)C(=O)O + [H]	389.4
carboxy	NC(C(=O)O)C(=O)OCC(=O)O	NC(C(=O)O)C(=O)O[CH]C(=O)O + [H]	402.7
methylthio	CSCOC(=O)C(N)C(=O)O	CS[CH]OC(=O)C(N)C(=O)O + [H]	404.4
methyl	CCOC(=O)C(N)C(=O)O	C[CH]OC(=O)C(N)C(=O)O + [H]	413.0
chloro	NC(C(=O)O)C(=O)OCCl	NC(C(=O)O)C(=O)O[CH]Cl + [H]	413.9
hydroxy	NC(C(=O)O)C(=O)OCO	NC(C(=O)O)C(=O)O[CH]O + [H]	414.7
isopropyl	CC(C)COC(=O)C(N)C(=O)O	CC(C)[CH]OC(=O)C(N)C(=O)O + [H]	415.1
dimethylamino	CN(C)COC(=O)C(N)C(=O)O	CN(C)[CH]OC(=O)C(N)C(=O)O + [H]	415.6
tert-butyl	CC(C)(C)COC(=O)C(N)C(=O)O	CC(C)(C)[CH]OC(=O)C(N)C(=O)O + [H]	415.6
acetamido	CC(=O)NCOC(=O)C(N)C(=O)O	CC(=O)N[CH]OC(=O)C(N)C(=O)O + [H]	418.6
H	COC(=O)C(N)C(=O)O	[CH2]OC(=O)C(N)C(=O)O + [H]	419.7
methylsulfonyl	CS(=O)(=O)COC(=O)C(N)C(=O)O	CS(=O)(=O)[CH]OC(=O)C(N)C(=O)O + [H]	420.1
hydroxymethyl	NC(C(=O)O)C(=O)OCCO	NC(C(=O)O)C(=O)O[CH]CO + [H]	421.8
aminomethyl	NCCOC(=O)C(N)C(=O)O	NC[CH]OC(=O)C(N)C(=O)O + [H]	423.3
trifluoromethyl	NC(C(=O)O)C(=O)OCC(F)(F)F	NC(C(=O)O)C(=O)O[CH]C(F)(F)F + [H]	423.5
fluoro	NC(C(=O)O)C(=O)OCF	NC(C(=O)O)C(=O)O[CH]F + [H]	428.7
acetoxy	CC(=O)OCOC(=O)C(N)C(=O)O	CC(=O)O[CH]OC(=O)C(N)C(=O)O + [H]	432.0